**Bonds broken and formed (calculated, isolated molecules, 298.15 K, bond dissociation enthalpies in kJ/mol, ±2 kJ/mol)**

O=CCOC(=O)NCC(=O)O + O (water) → O=C(O)CNC(=O)OCO + C=O (formaldehyde); broken C-C in O=CCOC(=O)NCC(=O)O 338.7, O-H in O (water) 496.4; formed C-O in O=C(O)CNC(=O)OCO 424.0, C-H in C=O (formaldehyde) 368.5; ΔH 835.1 - 792.5 = 42.6 kJ/mol